Molecules relaxed and distorted: computed positions (pm); atoms in the order of the SMILES, hydrogens last

Cc1ccc([C@@H]2[C@H]3[C@H](C(N)=O)[C@@H]23)cc1

1202 zJ higher:
atom x y z
C1 340.8 -351.1 -15.1
C2 210.9 -260.9 -5.8
C3 210.2 -149.9 -87.0
C4 109.3 -51.4 -51.8
C5 19.8 -54.7 45.0
C6 -98.5 32.3 65.0
C7 -162.6 95.8 -61.5
C8 -213.6 207.8 15.0
C9 -217.4 353.4 -76.0
N10 -335.2 418.5 -36.0
O11 -148.6 382.3 -160.6
C12 -71.1 176.2 28.3
C13 13.2 -187.0 118.4
C14 127.2 -274.9 103.5
H15 302.4 -417.3 -137.1
H16 324.2 -446.3 47.9
H17 415.7 -313.2 -15.6
H18 275.6 -139.8 -160.0
H19 89.2 32.2 -130.0
H20 -153.9 11.1 143.0
H21 -138.8 73.0 -150.0
H22 -276.7 212.8 100.8
H23 -341.9 520.3 -92.3
H24 -398.0 407.9 30.6
H25 20.5 225.6 32.2
H26 -40.0 -197.2 211.4
H27 131.3 -357.9 183.5

Relaxed:
atom x y z
C1 325.1 -357.4 -21.1
C2 216.5 -256.3 2.6
C3 206.2 -142.9 -78.2
C4 106.1 -49.1 -58.1
C5 12.5 -65.8 44.4
C6 -96.1 32.7 67.9
C7 -156.5 102.0 -50.4
C8 -208.8 223.8 18.5
C9 -222.9 345.4 -67.9
N10 -327.5 426.0 -35.9
O11 -146.0 370.4 -158.7
C12 -68.7 177.6 41.7
C13 22.7 -178.6 125.3
C14 123.4 -272.5 104.6
H15 312.9 -405.6 -118.1
H16 323.9 -434.9 55.4
H17 423.3 -310.3 -19.9
H18 277.7 -128.0 -158.1
H19 100.6 37.8 -122.3
H20 -162.0 7.9 151.0
H21 -144.9 84.1 -155.7
H22 -282.0 211.9 98.2
H23 -345.3 505.9 -93.8
H24 -394.4 399.7 33.7
H25 23.4 229.0 20.7
H26 -48.7 -193.2 205.3
H27 129.2 -359.3 168.9

C#C[C@@H]1CCC=C1F

Relaxed:
atom x y z
C1 251.7 -180.5 12.7
C2 166.2 -97.6 31.4
C3 61.1 1.3 53.4
C4 -81.6 -58.2 52.7
C5 -171.7 49.4 -11.5
C6 -75.3 131.7 -92.5
C7 49.3 103.7 -56.2
F8 159.7 162.3 -102.2
H9 327.5 -252.9 -4.1
H10 81.6 52.9 147.7
H11 -114.0 -87.7 152.1
H12 -80.6 -146.8 -10.4
H13 -250.3 4.7 -72.2
H14 -220.6 111.3 64.0
H15 -103.0 206.6 -165.0

250 zJ higher:
atom x y z
C1 256.1 -177.3 12.9
C2 169.6 -102.1 27.3
C3 60.9 7.8 56.4
C4 -88.1 -51.1 55.1
C5 -172.1 52.7 -8.7
C6 -79.6 136.0 -95.7
C7 48.8 107.9 -49.3
F8 165.4 172.7 -97.2
H9 327.8 -254.5 6.3
H10 82.6 51.1 147.7
H11 -106.6 -86.1 146.3
H12 -77.2 -139.0 -2.9
H13 -245.0 1.7 -74.0
H14 -215.9 106.7 68.4
H15 -102.9 203.0 -158.3

O=C(CC(F)F)OCc1ccc(F)cc1

214 zJ higher:
atom x y z
O1 -170.4 -110.9 -2.9
C2 -174.6 9.8 19.9
C3 -264.2 113.7 -53.5
C4 -394.8 48.2 -80.0
F5 -464.4 34.2 43.9
F6 -472.8 137.6 -149.7
O7 -80.9 74.8 100.2
C8 5.0 -12.8 159.4
C9 132.6 -23.4 81.7
C10 234.6 68.1 76.4
C11 336.6 49.9 -11.5
C12 351.0 -64.6 -89.5
F13 462.1 -86.4 -165.1
C14 253.7 -158.3 -80.6
C15 141.5 -143.4 -1.3
H16 -218.1 137.6 -141.6
H17 -272.4 192.8 12.7
H18 -391.9 -48.1 -116.5
H19 -36.9 -105.4 190.0
H20 40.7 42.1 247.8
H21 224.6 160.8 127.9
H22 422.6 127.5 -15.9
H23 270.1 -251.2 -141.3
H24 68.7 -222.2 -0.9

Relaxed:
atom x y z
O1 -171.6 -104.2 -1.3
C2 -170.4 14.7 17.9
C3 -262.7 112.1 -50.7
C4 -396.7 49.0 -77.2
F5 -462.6 31.5 40.3
F6 -472.0 132.9 -153.0
O7 -86.2 77.6 100.5
C8 12.4 -6.8 165.0
C9 131.7 -28.4 77.0
C10 231.8 68.4 70.8
C11 342.6 51.4 -11.1
C12 351.3 -64.4 -86.3
F13 458.2 -82.1 -165.5
C14 254.1 -162.8 -82.7
C15 143.7 -143.7 -0.4
H16 -217.3 139.4 -146.0
H17 -275.6 202.3 8.5
H18 -390.6 -47.4 -127.1
H19 -34.8 -101.0 192.0
H20 39.2 48.2 254.6
H21 223.4 158.0 130.9
H22 421.4 125.2 -16.9
H23 265.3 -251.5 -143.1
H24 65.6 -218.4 3.1

C=C[C@@H](S)C[C@H](C=C)c1ccco1

389 zJ higher:
atom x y z
C1 84.5 61.8 286.4
C2 152.9 81.3 177.7
C3 96.8 149.4 46.6
S4 196.1 303.5 15.2
C5 114.3 56.6 -75.3
C6 29.1 -78.2 -67.0
C7 50.7 -153.2 -182.5
C8 115.2 -276.8 -197.1
C9 -98.5 -39.5 -45.1
C10 -199.0 -74.0 51.4
C11 -328.0 -7.6 15.7
C12 -298.6 54.6 -90.7
O13 -170.3 46.1 -130.6
H14 127.1 8.3 373.0
H15 -18.3 91.7 282.5
H16 262.4 53.6 164.1
H17 -5.5 171.9 61.2
H18 179.4 359.3 132.6
H19 89.7 124.3 -156.2
H20 221.9 33.2 -80.3
H21 70.0 -123.8 17.7
H22 10.8 -109.3 -282.1
H23 130.7 -328.7 -282.3
H24 148.2 -316.2 -97.7
H25 -176.1 -138.5 146.8
H26 -426.2 -17.7 76.2
H27 -363.6 113.2 -154.0

Relaxed:
atom x y z
C1 80.8 59.5 282.1
C2 154.2 80.9 172.9
C3 101.8 146.1 49.3
S4 194.7 299.5 13.8
C5 116.8 57.2 -74.1
C6 34.2 -72.0 -64.4
C7 54.0 -154.9 -188.3
C8 115.3 -273.1 -189.7
C9 -110.1 -41.8 -41.8
C10 -198.9 -77.6 54.4
C11 -322.8 -13.9 20.9
C12 -299.6 55.6 -92.9
O13 -170.3 39.9 -132.9
H14 122.7 11.9 369.6
H15 -23.2 89.3 286.0
H16 258.5 50.9 170.0
H17 -3.1 172.1 62.8
H18 175.7 356.2 133.4
H19 85.5 113.0 -162.6
H20 222.0 30.8 -87.5
H21 68.1 -129.5 22.1
H22 16.1 -112.1 -280.5
H23 128.8 -328.3 -281.5
H24 153.5 -317.4 -98.7
H25 -178.1 -141.1 138.6
H26 -416.1 -19.3 74.1
H27 -360.7 118.2 -155.3

C=CC[C@@H](Br)CBr

1096 zJ higher:
atom x y z
C1 194.7 -106.6 63.1
C2 79.5 -86.2 70.1
C3 -53.1 -118.9 -18.2
C4 -121.3 37.0 -29.7
Br5 -222.0 44.5 132.4
C6 -51.1 161.8 -55.4
Br7 29.9 162.6 -222.2
H8 226.5 -88.8 -24.5
H9 273.4 -62.0 126.4
H10 27.4 -65.1 199.4
H11 -2.0 -103.1 -108.9
H12 -113.5 -173.5 12.1
H13 -202.7 4.3 -98.8
H14 -141.7 241.8 -65.0
H15 34.9 175.6 17.3

Relaxed:
atom x y z
C1 200.9 -79.2 57.0
C2 71.4 -82.6 87.8
C3 -37.4 -98.4 -13.8
C4 -128.1 23.3 -26.8
Br5 -228.9 50.4 139.8
C6 -56.8 153.6 -53.5
Br7 29.5 147.9 -228.3
H8 234.5 -87.9 -45.5
H9 276.4 -68.1 133.5
H10 40.5 -73.1 191.2
H11 6.5 -116.4 -112.1
H12 -100.0 -184.3 10.7
H13 -204.9 5.8 -101.7
H14 -125.7 237.2 -57.1
H15 22.0 171.9 18.8

C#CCCC1CC1

790 zJ higher:
atom x y z
C1 -72.7 45.1 302.7
C2 -28.2 101.0 219.4
C3 41.0 152.9 90.6
C4 93.0 5.5 -2.3
C5 -10.1 -70.8 -44.6
C6 -82.2 -31.3 -155.0
C7 8.1 -143.1 -180.9
H8 -131.2 4.5 410.3
H9 128.7 204.3 145.8
H10 -32.2 194.7 30.1
H11 144.1 80.4 -64.6
H12 171.4 -32.2 78.0
H13 -85.8 -95.4 31.9
H14 -43.9 58.0 -223.5
H15 -183.9 -59.4 -192.1
H16 -27.4 -250.6 -192.0
H17 97.8 -131.1 -236.0

Relaxed:
atom x y z
C1 -77.7 44.7 312.0
C2 -24.5 87.9 212.8
C3 41.4 136.3 91.6
C4 96.9 22.0 6.0
C5 -11.3 -68.3 -46.0
C6 -84.5 -29.3 -171.3
C7 11.1 -145.8 -172.5
H8 -124.9 7.9 399.6
H9 121.7 204.4 119.9
H10 -30.4 193.8 32.8
H11 151.2 65.1 -78.4
H12 168.7 -35.3 64.9
H13 -70.5 -117.2 30.2
H14 -52.8 61.4 -221.0
H15 -190.0 -50.3 -178.1
H16 -30.3 -245.2 -179.7
H17 105.7 -132.1 -222.8